Geometry (calculated, isolated molecules, Å, at the energy minimum)

34
C10H16N6O2
N -4.9111 -1.2981 0.5468
H 2.7102 0.5159 1.9405
N -3.0259 -0.5400 -0.2606
H -0.9723 0.7720 -1.3696
H 0.1539 2.0414 -0.8975
C -3.4357 0.3125 0.6585
H 2.6327 -1.9195 -1.0457
C 2.2432 0.4686 -0.1568
N 3.5207 -1.4513 -0.9798
H 4.3853 -1.9486 -1.0893
C -0.1521 -1.7664 -1.8575
N -3.9655 -1.5219 -0.3012
O 4.6232 0.3689 -0.2144
N -4.5998 -0.1415 1.1498
C 0.6437 1.0800 1.6797
H -1.1552 -1.3740 -1.6960
C -1.6626 1.7338 1.0695
N -2.9271 1.5323 1.0623
H 0.3537 0.8847 2.7136
H -0.1713 -2.8454 -1.7333
H -0.8695 -0.2296 0.8582
O 0.7663 -1.2629 -0.8969
H 1.6530 -0.8136 1.4715
C 1.8636 0.2448 1.3105
H 0.1841 -1.5257 -2.8702
H 0.9047 2.1417 1.6155
C -0.1269 0.9990 -0.7217
C 3.5749 -0.2033 -0.4585
H -1.3694 2.7427 1.3586
C 1.0703 0.1154 -1.0693
H 2.4441 1.5336 -0.2934
H -5.1971 0.2664 1.8471
C -0.5374 0.8032 0.7460
H 1.3513 0.2849 -2.1165
SMILES: CO[C@H]1C[C@H](/C=N\c2nnn[nH]2)CC[C@H]1C(N)=O